Calculated isomers of C14H17FN4O3 (isolated molecules, 298.15 K, machine-learned potential, ±4 kJ/mol):

| isomer | enthalpy above the lowest of these (kJ/mol) |
| --- | --- |
| CN(c1cn(C(=O)O)c(CCO)n1)[C@H]1C[C@@H](F)c2[nH]ccc21 | 0 |
| O=Cc1cnnc(F)c1NC(=O)[C@H]1CN[C@H]2OCCC[C@H]2C1 | 107 |